## Conformers, computed (gas phase, atoms numbered as in the SMILES, hydrogens last, ±0.4 kJ/mol)

### C#CNc1nsc(S(N)(=O)=O)n1

conformer: shape, relative energy (kJ/mol)
1: C2-N3-C4-N5 1°; S6-C7-S8-N9 127°; C7-S8-N9-H15 67°, 0.00
2: C2-N3-C4-N5 -179°; S6-C7-S8-N9 134°; C7-S8-N9-H15 -68°, 0.89
3: C2-N3-C4-N5 0°; S6-C7-S8-N9 116°; C7-S8-N9-H15 111°, 3.18

### CC[C@@H]1CCCC[C@@H]1[N+](=O)[O-]

1: C1-C2-C3-C4 -174°; C7-C8-N9-O10 113°; C2 on C3 equatorial; N9 on C8 axial, 0.00
2: C1-C2-C3-C4 -60°; C7-C8-N9-O10 -15°; C2 on C3 axial; N9 on C8 equatorial, 0.57
3: C1-C2-C3-C4 -145°; C7-C8-N9-O10 -25°; C2 on C3 axial; N9 on C8 equatorial, 4.85
4: C1-C2-C3-C4 46°; C7-C8-N9-O10 128°; C2 on C3 equatorial; N9 on C8 axial, 8.67
5: C1-C2-C3-C4 61°; C7-C8-N9-O10 158°; C2 on C3 axial; N9 on C8 equatorial, 16.06

### CC[C@@H]1CCCC[C@H]1[N+](=O)[O-]

1: C1-C2-C3-C4 -63°; C7-C8-N9-O10 67°; C2 on C3 equatorial; N9 on C8 equatorial, 0.00
2: C1-C2-C3-C4 65°; C7-C8-N9-O10 -118°; C2 on C3 equatorial; N9 on C8 equatorial, 1.35
3: C1-C2-C3-C4 -166°; C7-C8-N9-O10 67°; C2 on C3 equatorial; N9 on C8 equatorial, 4.64
4: C1-C2-C3-C4 -59°; C7-C8-N9-O10 -5°; C2 on C3 axial; N9 on C8 axial, 11.54
5: C1-C2-C3-C4 -70°; C7-C8-N9-O10 61°, 24.20

### CCc1csc(S(C)(=O)=O)n1

1: C1-C2-C3-C4 116°; S5-C6-S7-C8 126°, 0.00
2: C1-C2-C3-C4 117°; S5-C6-S7-C8 -128°, 0.17
3: C1-C2-C3-C4 -1°; S5-C6-S7-C8 123°, 0.67

### CC(=O)c1cc(-c2ccco2)n[nH]1

1: C1-C2-C4-C5 0°; C5-C6-C7-C8 180°, 0.00
2: C1-C2-C4-C5 0°; C5-C6-C7-C8 0°, 7.31
3: C1-C2-C4-C5 -180°; C5-C6-C7-C8 -180°, 14.99
4: C1-C2-C4-C5 -180°; C5-C6-C7-C8 0°, 20.54

### C=C[C@@]1(CBr)[C@@](O)(CCC(=O)OCC)[C@]1(C#N)[Si](C)(C)CF

1: C1-C2-C3-C4 95°; C2-C3-C4-Br5 60°; C3-C6-O7-H28 180°; C3-C6-C8-C9 138°; C6-C8-C9-C10 70°; hydrogen bond O7-H···O11 1.74 Å, 0.00
2: C1-C2-C3-C4 95°; C2-C3-C4-Br5 61°; C3-C6-O7-H28 180°; C3-C6-C8-C9 -93°; C6-C8-C9-C10 -83°; hydrogen bond O7-H···O11 1.97 Å, 6.81
3: C1-C2-C3-C4 99°; C2-C3-C4-Br5 -72°; C3-C6-O7-H28 80°; C3-C6-C8-C9 -102°; C6-C8-C9-C10 55°, 8.51
4: C1-C2-C3-C4 96°; C2-C3-C4-Br5 59°; C3-C6-O7-H28 178°; C3-C6-C8-C9 139°; C6-C8-C9-C10 70°; hydrogen bond O7-H···O11 1.75 Å, 9.45
5: C1-C2-C3-C4 -78°; C2-C3-C4-Br5 -67°; C3-C6-O7-H28 133°; C3-C6-C8-C9 149°; C6-C8-C9-C10 68°, 14.00